Isomers (computed, isolated molecules, 298.15 K)

C14H16O2 (±1.1 kJ/mol):

isomer: enthalpy above the lowest of these (kJ/mol)
- O=C(O[C@@]12CCC[C@H]1CC2)c1ccccc1: 90
- O=C(O[C@@]12CCC[C@@H]1CC2)c1ccccc1: 0

C8H8BrF3 (±0.9 kJ/mol):

- C#C[C@@H]1C[C@H](Br)C[C@@H]1C(F)(F)F: 12
- C#C[C@@H]1C[C@@H](Br)C[C@@H]1C(F)(F)F: 10
- C#C[C@@H]1C[C@H](Br)C[C@H]1C(F)(F)F: 1
- C#C[C@@H]1C[C@@H](Br)C[C@H]1C(F)(F)F: 0

C13H15ClN4O3S2 (±4 kJ/mol):

- NCc1[nH]nc(/C(S)=C/[C@@]2(OCc3ccno3)S[C@H]2Cl)c1CO: 258
- CC(C)(C)c1cc(S)c(S)nc1C(=O)Nc1nnc(OCCl)o1: 0

C11H9F3N2O (±3 kJ/mol):

- COc1ccc(-c2cc(C(F)(F)F)n[nH]2)cc1: 151
- O=C(CC(F)F)Nc1cccc2[nH]c(F)cc12: 65
- CC(=O)Nc1c[nH]c2cc(C(F)(F)F)ccc12: 0

C17H32N2 (±1.2 kJ/mol):

- C1CCC(NC[C@@H]2CN[C@@H]3CCCCC[C@H]3C2)CC1: 24
- C1CCC(NC[C@@H]2CN[C@@H]3CCCCC[C@@H]3C2)CC1: 13
- C1CCC(NC[C@@H]2CN[C@H]3CCCCC[C@@H]3C2)CC1: 0

C10H19ClO (±2 kJ/mol):

- CC(C)(C)CC1(Cl)CCOCC1: 4
- CO[C@@H]1CC[C@@H](C(C)C)[C@@H](Cl)C1: 0

C13H19N3OS (±1.2 kJ/mol):

- c1cnc(OC[C@@]23CCNC[C@@H]2CCSC3)cn1: 1
- c1cnc(OC[C@@]23CCNC[C@H]2CCSC3)cn1: 0

C13H24N6O4 (±4 kJ/mol):

- CN(C)[C@@H]1CC[C@@H](OCN(CC(N)=O)c2nnon2)CCCO1: 78
- CO[C@@H]1CO[C@@](O)(N(C)C[C@H](O)c2c(N)nnnc2N(C)C)C1: 0